**Vibrations (computed, gas phase, harmonic)**

CP(C)[C@H]1CCc2onnc2[C@H]1[N+](=O)[O-], C8H12N3O3P

Frequencies (harmonic, cm-1): 47, 66, 75, 98, 118, 139, 192, 201, 222, 237, 250, 264, 282, 304, 342, 377, 398, 475, 502, 563, 646, 657, 684, 693, 726, 731, 750, 791, 833, 847, 876, 899, 911, 921, 944, 970, 995, 1007, 1042, 1105, 1164, 1200, 1212, 1239, 1273, 1294, 1315, 1324, 1328, 1335, 1374, 1388, 1392, 1437, 1465, 1466, 1473, 1476, 1482, 1490, 1497, 1618, 1674, 3001, 3023, 3025, 3045, 3068, 3103, 3112, 3114, 3118, 3132, 3133, 3140
Zero-point energy: 545 kJ/mol
Entropy at 298.15 K (vibrations below 60 cm^-1 counted as 60): 503.8 J/(mol K)
Rotational constants (GHz): 0.934, 0.412, 0.341

CP(C)[C@H]1CN([C@](O)(F)CN)[C@H](NN)C[C@@H]1O[C@H]1[C@@H](Br)CC[C@H]1O, C14H29BrFN4O3P

Frequencies (harmonic, cm-1): 19, 21, 41, 45, 56, 72, 76, 83, 104, 113, 120, 127, 152, 156, 183, 191, 211, 213, 231, 235, 242, 251, 264, 275, 277, 299, 303, 328, 348, 366, 388, 405, 421, 431, 443, 470, 474, 503, 519, 538, 564, 572, 602, 629, 635, 660, 691, 724, 763, 772, 798, 812, 824, 839, 864, 870, 879, 893, 896, 914, 922, 940, 964, 971, 972, 986, 1004, 1017, 1024, 1040, 1054, 1059, 1080, 1086, 1113, 1131, 1137, 1142, 1158, 1161, 1171, 1177, 1185, 1193, 1200, 1210, 1222, 1235, 1254, 1257, 1281, 1285, 1295, 1314, 1317, 1328, 1330, 1332, 1335, 1342, 1350, 1361, 1370, 1381, 1386, 1398, 1404, 1416, 1422, 1430, 1444, 1463, 1472, 1479, 1480, 1486, 1498, 1498, 1499, 1503, 1536, 1544, 1657, 1686, 2957, 2980, 2990, 2995, 3018, 3019, 3022, 3024, 3025, 3033, 3038, 3077, 3080, 3105, 3108, 3110, 3120, 3125, 3128, 3135, 3152, 3168, 3423, 3447, 3505, 3508, 3566, 3591, 3800
Zero-point energy: 1189 kJ/mol
Entropy at 298.15 K (vibrations below 60 cm^-1 counted as 60): 731.5 J/(mol K)
Rotational constants (GHz): 0.294, 0.109, 0.093

CP(C)[C@H]1CN([C@](O)(F)CN)[C@@H](NN)C[C@@H]1O[C@@H]1[C@H](O)CC[C@H]1Br, C14H29BrFN4O3P

Frequencies (harmonic, cm-1): 17, 23, 31, 39, 52, 60, 65, 78, 94, 112, 120, 135, 155, 168, 185, 189, 203, 218, 220, 230, 242, 258, 281, 284, 306, 308, 320, 344, 353, 366, 381, 393, 403, 427, 451, 460, 485, 492, 531, 541, 573, 611, 639, 644, 663, 690, 694, 719, 727, 775, 804, 808, 824, 835, 849, 853, 870, 884, 896, 902, 917, 925, 928, 955, 956, 963, 967, 998, 1006, 1011, 1031, 1037, 1059, 1077, 1090, 1101, 1112, 1122, 1135, 1146, 1167, 1175, 1185, 1190, 1210, 1218, 1228, 1234, 1238, 1256, 1282, 1284, 1295, 1314, 1316, 1319, 1326, 1330, 1338, 1348, 1353, 1354, 1366, 1373, 1385, 1399, 1403, 1407, 1415, 1422, 1426, 1463, 1473, 1476, 1482, 1483, 1486, 1494, 1497, 1504, 1514, 1536, 1656, 1664, 3020, 3022, 3026, 3033, 3039, 3044, 3046, 3048, 3050, 3061, 3062, 3082, 3108, 3112, 3114, 3116, 3121, 3122, 3124, 3125, 3126, 3141, 3422, 3523, 3547, 3570, 3613, 3633, 3788
Zero-point energy: 1190 kJ/mol
Entropy at 298.15 K (vibrations below 60 cm^-1 counted as 60): 732.5 J/(mol K)
Rotational constants (GHz): 0.228, 0.130, 0.114

CP(C)[C@H]1CN[C@H](C(=O)O)C[C@@H]2CCS[C@H]([C@H](N)F)OC[C@H]2C1, C15H28FN2O3PS

Frequencies (harmonic, cm-1): 24, 32, 40, 48, 58, 75, 87, 89, 108, 129, 145, 183, 185, 194, 200, 210, 211, 241, 259, 262, 266, 276, 289, 295, 333, 345, 358, 364, 394, 399, 408, 413, 438, 463, 492, 519, 530, 550, 591, 606, 642, 683, 688, 718, 729, 732, 783, 802, 805, 828, 831, 844, 874, 878, 888, 896, 909, 940, 942, 960, 967, 977, 987, 1005, 1020, 1023, 1043, 1058, 1070, 1086, 1102, 1119, 1132, 1141, 1167, 1180, 1184, 1189, 1202, 1215, 1223, 1225, 1239, 1256, 1277, 1289, 1297, 1301, 1308, 1317, 1320, 1330, 1332, 1337, 1340, 1358, 1370, 1379, 1384, 1386, 1392, 1402, 1421, 1432, 1445, 1463, 1465, 1471, 1474, 1475, 1479, 1485, 1498, 1511, 1515, 1520, 1523, 1673, 1836, 2981, 2986, 2999, 3013, 3017, 3023, 3025, 3029, 3039, 3044, 3047, 3050, 3055, 3056, 3085, 3096, 3102, 3112, 3112, 3113, 3114, 3115, 3128, 3133, 3430, 3495, 3528, 3622
Zero-point energy: 1146 kJ/mol
Entropy at 298.15 K (vibrations below 60 cm^-1 counted as 60): 694.7 J/(mol K)
Rotational constants (GHz): 0.287, 0.120, 0.089

CP(C)[C@H]1CN[C@H](C(=O)O)C[C@@H]2CCS[C@@H]([C@@H](N)F)OC[C@H]2C1, C15H28FN2O3PS

Frequencies (harmonic, cm-1): 24, 35, 45, 51, 57, 70, 84, 93, 98, 130, 142, 153, 160, 182, 195, 198, 214, 228, 232, 248, 265, 278, 289, 310, 313, 326, 348, 362, 391, 395, 418, 431, 448, 482, 494, 516, 533, 540, 594, 644, 659, 677, 683, 686, 706, 726, 740, 746, 788, 803, 817, 824, 835, 854, 876, 890, 906, 913, 916, 955, 961, 964, 970, 1001, 1017, 1026, 1053, 1054, 1076, 1083, 1096, 1111, 1142, 1152, 1156, 1172, 1175, 1188, 1194, 1204, 1221, 1232, 1239, 1256, 1265, 1278, 1288, 1309, 1316, 1319, 1324, 1329, 1334, 1348, 1353, 1355, 1362, 1371, 1374, 1386, 1392, 1399, 1407, 1410, 1422, 1446, 1465, 1469, 1475, 1479, 1479, 1481, 1490, 1493, 1516, 1525, 1528, 1656, 1808, 2942, 3004, 3017, 3023, 3026, 3029, 3029, 3030, 3035, 3040, 3044, 3048, 3050, 3073, 3082, 3086, 3087, 3089, 3106, 3109, 3111, 3116, 3121, 3123, 3532, 3557, 3667, 3770
Zero-point energy: 1145 kJ/mol
Entropy at 298.15 K (vibrations below 60 cm^-1 counted as 60): 701.1 J/(mol K)
Rotational constants (GHz): 0.261, 0.152, 0.107